Enthalpies of homolysis (calculated, isolated molecules, 298.15 K, machine-learned potential, ±0.02 eV):

NC(=O)C(O)C(=O)OCC(=O)O:

bond  radicals formed                                   enthalpy of homolysis (eV)
C-N   amino radical, [NH2] + O=[C]C(O)C(=O)OCC(=O)O     4.545
C-C   N[C]=O + O=C(O)COC(=O)[CH]O                       3.212
C-O   NC(=O)[CH]C(=O)OCC(=O)O + hydroxyl radical, [OH]  3.869
C-C   NC(=O)[CH]O + O=[C]OCC(=O)O                       3.517
C-O   NC(=O)C(O)[C]=O + [O]CC(=O)O                      4.452
C-O   NC(=O)C(O)C([O])=O + [CH2]C(=O)O                  3.731
C-C   [CH2]OC(=O)C(O)C(N)=O + O=[C]O                    4.005
C-O   NC(=O)C(O)C(=O)OC[C]=O + hydroxyl radical, [OH]   4.796
N-H   [NH]C(=O)C(O)C(=O)OCC(=O)O + hydrogen atom, [H]   4.991
C-H   NC(=O)[C](O)C(=O)OCC(=O)O + hydrogen atom, [H]    3.440
O-H   NC(=O)C([O])C(=O)OCC(=O)O + hydrogen atom, [H]    4.853
C-H   NC(=O)C(O)C(=O)O[CH]C(=O)O + hydrogen atom, [H]   4.105
O-H   NC(=O)C(O)C(=O)OCC([O])=O + hydrogen atom, [H]    4.902

NC(=O)C(O)C(=O)OCC(F)(F)F:

bond  radicals formed                                     enthalpy of homolysis (eV)
C-N   amino radical, [NH2] + O=[C]C(O)C(=O)OCC(F)(F)F     4.475
C-C   N[C]=O + O=C([CH]O)OCC(F)(F)F                       3.112
C-O   NC(=O)[CH]C(=O)OCC(F)(F)F + hydroxyl radical, [OH]  3.789
C-C   NC(=O)[CH]O + O=[C]OCC(F)(F)F                       3.410
C-O   NC(=O)C(O)[C]=O + [O]CC(F)(F)F                      4.300
C-O   NC(=O)C(O)C([O])=O + [CH2]C(F)(F)F                  3.845
C-C   [CH2]OC(=O)C(O)C(N)=O + F[C](F)F                    4.189
C-F   NC(=O)C(O)C(=O)OC[C](F)F + fluorine atom, [F]       5.511
N-H   [NH]C(=O)C(O)C(=O)OCC(F)(F)F + hydrogen atom, [H]   5.024
C-H   NC(=O)[C](O)C(=O)OCC(F)(F)F + hydrogen atom, [H]    3.355
O-H   NC(=O)C([O])C(=O)OCC(F)(F)F + hydrogen atom, [H]    4.742
C-H   NC(=O)C(O)C(=O)O[CH]C(F)(F)F + hydrogen atom, [H]   4.365

NC(=O)C(O)C(=O)OCC=O:

bond  radicals formed                                 enthalpy of homolysis (eV)
C-N   amino radical, [NH2] + O=[C]C(O)C(=O)OCC=O      4.505
C-C   N[C]=O + O=CCOC(=O)[CH]O                        3.178
C-O   NC(=O)[CH]C(=O)OCC=O + hydroxyl radical, [OH]   3.834
C-C   NC(=O)[CH]O + O=[C]OCC=O                        3.483
C-O   NC(=O)C(O)[C]=O + [O]CC=O                       4.372
C-O   NC(=O)C(O)C([O])=O + [CH2]C=O                   3.575
C-C   [CH2]OC(=O)C(O)C(N)=O + formyl radical, [CH]=O  3.587
N-H   [NH]C(=O)C(O)C(=O)OCC=O + hydrogen atom, [H]    4.987
C-H   NC(=O)[C](O)C(=O)OCC=O + hydrogen atom, [H]     3.404
O-H   NC(=O)C([O])C(=O)OCC=O + hydrogen atom, [H]     4.796
C-H   NC(=O)C(O)C(=O)O[CH]C=O + hydrogen atom, [H]    4.014
C-H   NC(=O)C(O)C(=O)OC[C]=O + hydrogen atom, [H]     3.909

NC(=O)C(O)C(=O)OCCO:

bond  radicals formed                                  enthalpy of homolysis (eV)
C-N   amino radical, [NH2] + O=[C]C(O)C(=O)OCCO        4.550
C-C   N[C]=O + O=C([CH]O)OCCO                          3.268
C-O   NC(=O)[CH]C(=O)OCCO + hydroxyl radical, [OH]     3.992
C-C   NC(=O)[CH]O + O=[C]OCCO                          3.522
C-O   NC(=O)C(O)[C]=O + [O]CCO                         4.479
C-O   NC(=O)C(O)C([O])=O + [CH2]CO                     4.134
C-C   [CH2]OC(=O)C(O)C(N)=O + [CH2]O                   3.972
C-O   [CH2]COC(=O)C(O)C(N)=O + hydroxyl radical, [OH]  4.292
N-H   [NH]C(=O)C(O)C(=O)OCCO + hydrogen atom, [H]      5.123
C-H   NC(=O)[C](O)C(=O)OCCO + hydrogen atom, [H]       3.483
O-H   NC(=O)C([O])C(=O)OCCO + hydrogen atom, [H]       4.791
C-H   NC(=O)C(O)C(=O)O[CH]CO + hydrogen atom, [H]      4.379
C-H   NC(=O)C(O)C(=O)OC[CH]O + hydrogen atom, [H]      4.110
O-H   NC(=O)C(O)C(=O)OCC[O] + hydrogen atom, [H]       4.782

NC(=O)C(O)C(=O)OCCc1ccccc1:

bond  radicals formed                                        enthalpy of homolysis (eV)
C-N   amino radical, [NH2] + O=[C]C(O)C(=O)OCCc1ccccc1       4.457
C-C   N[C]=O + O=C([CH]O)OCCc1ccccc1                         3.177
C-O   NC(=O)[CH]C(=O)OCCc1ccccc1 + hydroxyl radical, [OH]    3.827
C-C   NC(=O)[CH]O + O=[C]OCCc1ccccc1                         3.419
C-O   NC(=O)C(O)[C]=O + [O]CCc1ccccc1                        4.403
C-O   NC(=O)C(O)C([O])=O + [CH2]Cc1ccccc1                    4.042
C-C   [CH2]OC(=O)C(O)C(N)=O + benzyl radical, [CH2]c1ccccc1  3.474
C-C   [CH2]COC(=O)C(O)C(N)=O + phenyl radical, [c]1ccccc1    4.560
N-H   [NH]C(=O)C(O)C(=O)OCCc1ccccc1 + hydrogen atom, [H]     5.041
C-H   NC(=O)[C](O)C(=O)OCCc1ccccc1 + hydrogen atom, [H]      3.387
O-H   NC(=O)C([O])C(=O)OCCc1ccccc1 + hydrogen atom, [H]      4.785
C-H   NC(=O)C(O)C(=O)O[CH]Cc1ccccc1 + hydrogen atom, [H]     4.281
C-H   NC(=O)C(O)C(=O)OC[CH]c1ccccc1 + hydrogen atom, [H]     3.890
C-H   NC(=O)C(O)C(=O)OCCc1[c]cccc1 + hydrogen atom, [H]      4.889
C-H   NC(=O)C(O)C(=O)OCCc1c[c]ccc1 + hydrogen atom, [H]      4.888
C-H   NC(=O)C(O)C(=O)OCCc1cc[c]cc1 + hydrogen atom, [H]      4.887

NC(=O)C(O)C(=O)OCCl:

bond  radicals formed                               enthalpy of homolysis (eV)
C-N   amino radical, [NH2] + O=[C]C(O)C(=O)OCCl     4.485
C-C   N[C]=O + O=C([CH]O)OCCl                       3.121
C-O   NC(=O)[CH]C(=O)OCCl + hydroxyl radical, [OH]  3.798
C-C   NC(=O)[CH]O + O=[C]OCCl                       3.400
C-O   NC(=O)C(O)[C]=O + [O]CCl                      4.176
C-O   NC(=O)C(O)C([O])=O + [CH2]Cl                  3.797
C-Cl  [CH2]OC(=O)C(O)C(N)=O + chlorine atom, [Cl]   3.608
N-H   [NH]C(=O)C(O)C(=O)OCCl + hydrogen atom, [H]   5.031
C-H   NC(=O)[C](O)C(=O)OCCl + hydrogen atom, [H]    3.360
O-H   NC(=O)C([O])C(=O)OCCl + hydrogen atom, [H]    4.777
C-H   NC(=O)C(O)C(=O)O[CH]Cl + hydrogen atom, [H]   4.345

NC(=O)C(O)C(=O)OCS:

bond  radicals formed                                 enthalpy of homolysis (eV)
C-N   amino radical, [NH2] + O=[C]C(O)C(=O)OCS        4.467
C-C   N[C]=O + O=C([CH]O)OCS                          3.129
C-O   NC(=O)[CH]C(=O)OCS + hydroxyl radical, [OH]     3.796
C-C   NC(=O)[CH]O + O=[C]OCS                          3.403
C-O   NC(=O)C(O)[C]=O + [O]CS                         4.312
C-O   NC(=O)C(O)C([O])=O + [CH2]S                     3.676
C-S   [CH2]OC(=O)C(O)C(N)=O + sulfanyl radical, [SH]  3.274
N-H   [NH]C(=O)C(O)C(=O)OCS + hydrogen atom, [H]      5.020
C-H   NC(=O)[C](O)C(=O)OCS + hydrogen atom, [H]       3.365
O-H   NC(=O)C([O])C(=O)OCS + hydrogen atom, [H]       4.766
C-H   NC(=O)C(O)C(=O)O[CH]S + hydrogen atom, [H]      4.201
S-H   NC(=O)C(O)C(=O)OC[S] + hydrogen atom, [H]       3.796

NC(=O)C(O)C(=O)OCc1ccccc1:

bond  radicals formed                                     enthalpy of homolysis (eV)
C-N   amino radical, [NH2] + O=[C]C(O)C(=O)OCc1ccccc1     4.459
C-C   N[C]=O + O=C([CH]O)OCc1ccccc1                       3.169
C-O   NC(=O)[CH]C(=O)OCc1ccccc1 + hydroxyl radical, [OH]  3.816
C-C   NC(=O)[CH]O + O=[C]OCc1ccccc1                       3.398
C-O   NC(=O)C(O)[C]=O + [O]Cc1ccccc1                      4.380
C-O   NC(=O)C(O)C([O])=O + benzyl radical, [CH2]c1ccccc1  3.429
C-C   [CH2]OC(=O)C(O)C(N)=O + phenyl radical, [c]1ccccc1  4.499
N-H   [NH]C(=O)C(O)C(=O)OCc1ccccc1 + hydrogen atom, [H]   5.051
C-H   NC(=O)[C](O)C(=O)OCc1ccccc1 + hydrogen atom, [H]    3.652
O-H   NC(=O)C([O])C(=O)OCc1ccccc1 + hydrogen atom, [H]    4.795
C-H   NC(=O)C(O)C(=O)O[CH]c1ccccc1 + hydrogen atom, [H]   3.791
C-H   NC(=O)C(O)C(=O)OCc1[c]cccc1 + hydrogen atom, [H]    4.891
C-H   NC(=O)C(O)C(=O)OCc1c[c]ccc1 + hydrogen atom, [H]    4.888
C-H   NC(=O)C(O)C(=O)OCc1cc[c]cc1 + hydrogen atom, [H]    4.892